# Tautomers, calculated (isolated molecules, 298.15 K, ±3 kJ/mol)

tautomer A,tautomer B,ΔH (A to B) (kJ/mol),ΔG (A to B) (kJ/mol)
CC(=O)ON1CCC(C(F)(F)F)CC1,C=C(O)ON1CCC(C(F)(F)F)CC1,97,99